**Computed bond dissociation enthalpy by substituent (isolated molecules, 298.15 K, ±2 kJ/mol)**

{"substituent": "carbamoyl", "molecule": "NC(=O)N1CCOC([N+](=O)[O-])C1", "product": "NC(=O)N1[CH]COC([N+](=O)[O-])C1 + [H]", "bond_dissociation_enthalpy_kj_per_mol": 388.7}
{"substituent": "vinyl", "molecule": "C=CN1CCOC([N+](=O)[O-])C1", "product": "C=CN1[CH]COC([N+](=O)[O-])C1 + [H]", "bond_dissociation_enthalpy_kj_per_mol": 390.1}
{"substituent": "hydroxy", "molecule": "O=[N+]([O-])C1CN(O)CCO1", "product": "O=[N+]([O-])C1CN(O)[CH]CO1 + [H]", "bond_dissociation_enthalpy_kj_per_mol": 392.6}
{"substituent": "methyl", "molecule": "CN1CCOC([N+](=O)[O-])C1", "product": "CN1[CH]COC([N+](=O)[O-])C1 + [H]", "bond_dissociation_enthalpy_kj_per_mol": 393.2}
{"substituent": "phenyl", "molecule": "O=[N+]([O-])C1CN(c2ccccc2)CCO1", "product": "O=[N+]([O-])C1CN(c2ccccc2)[CH]CO1 + [H]", "bond_dissociation_enthalpy_kj_per_mol": 393.8}
{"substituent": "benzyl", "molecule": "O=[N+]([O-])C1CN(Cc2ccccc2)CCO1", "product": "O=[N+]([O-])C1CN(Cc2ccccc2)[CH]CO1 + [H]", "bond_dissociation_enthalpy_kj_per_mol": 395.5}
{"substituent": "formyl", "molecule": "O=CN1CCOC([N+](=O)[O-])C1", "product": "O=CN1[CH]COC([N+](=O)[O-])C1 + [H]", "bond_dissociation_enthalpy_kj_per_mol": 396.8}
{"substituent": "acetyl", "molecule": "CC(=O)N1CCOC([N+](=O)[O-])C1", "product": "CC(=O)N1[CH]COC([N+](=O)[O-])C1 + [H]", "bond_dissociation_enthalpy_kj_per_mol": 396.8}
{"substituent": "H", "molecule": "O=[N+]([O-])C1CNCCO1", "product": "O=[N+]([O-])C1CN[CH]CO1 + [H]", "bond_dissociation_enthalpy_kj_per_mol": 398.8}
{"substituent": "carboxy", "molecule": "O=C(O)N1CCOC([N+](=O)[O-])C1", "product": "O=C(O)N1[CH]COC([N+](=O)[O-])C1 + [H]", "bond_dissociation_enthalpy_kj_per_mol": 400.1}
{"substituent": "ethyl", "molecule": "CCN1CCOC([N+](=O)[O-])C1", "product": "CCN1[CH]COC([N+](=O)[O-])C1 + [H]", "bond_dissociation_enthalpy_kj_per_mol": 402.1}
{"substituent": "acetoxy", "molecule": "CC(=O)ON1CCOC([N+](=O)[O-])C1", "product": "CC(=O)ON1[CH]COC([N+](=O)[O-])C1 + [H]", "bond_dissociation_enthalpy_kj_per_mol": 412.2}

{"substituent": "mercapto", "molecule": "CN(CS)C(=O)CS", "product": "C[N]C(=O)CS + [CH2]S", "bond_dissociation_enthalpy_kj_per_mol": 355.1}
{"substituent": "methylthio", "molecule": "CSCC(=O)N(C)CS", "product": "C[N]C(=O)CSC + [CH2]S", "bond_dissociation_enthalpy_kj_per_mol": 355.4}
{"substituent": "chloro", "molecule": "CN(CS)C(=O)CCl", "product": "C[N]C(=O)CCl + [CH2]S", "bond_dissociation_enthalpy_kj_per_mol": 355.4}
{"substituent": "H", "molecule": "CC(=O)N(C)CS", "product": "C[N]C(C)=O + [CH2]S", "bond_dissociation_enthalpy_kj_per_mol": 355.8}
{"substituent": "phenyl", "molecule": "CN(CS)C(=O)Cc1ccccc1", "product": "C[N]C(=O)Cc1ccccc1 + [CH2]S", "bond_dissociation_enthalpy_kj_per_mol": 356.0}
{"substituent": "ethyl", "molecule": "CCCC(=O)N(C)CS", "product": "CCCC(=O)[N]C + [CH2]S", "bond_dissociation_enthalpy_kj_per_mol": 356.1}
{"substituent": "ethynyl", "molecule": "C#CCC(=O)N(C)CS", "product": "C#CCC(=O)[N]C + [CH2]S", "bond_dissociation_enthalpy_kj_per_mol": 356.5}
{"substituent": "methylsulfonyl", "molecule": "CN(CS)C(=O)CS(C)(=O)=O", "product": "C[N]C(=O)CS(C)(=O)=O + [CH2]S", "bond_dissociation_enthalpy_kj_per_mol": 356.8}
{"substituent": "cyano", "molecule": "CN(CS)C(=O)CC#N", "product": "C[N]C(=O)CC#N + [CH2]S", "bond_dissociation_enthalpy_kj_per_mol": 357.4}
{"substituent": "methoxycarbonyl", "molecule": "COC(=O)CC(=O)N(C)CS", "product": "C[N]C(=O)CC(=O)OC + [CH2]S", "bond_dissociation_enthalpy_kj_per_mol": 358.3}
{"substituent": "carbamoyl", "molecule": "CN(CS)C(=O)CC(N)=O", "product": "C[N]C(=O)CC(N)=O + [CH2]S", "bond_dissociation_enthalpy_kj_per_mol": 359.6}
{"substituent": "acetamido", "molecule": "CC(=O)NCC(=O)N(C)CS", "product": "C[N]C(=O)CNC(C)=O + [CH2]S", "bond_dissociation_enthalpy_kj_per_mol": 360.4}

{"substituent": "vinyl", "molecule": "C#CCCCCCC=C", "product": "C#CCCC[CH2] + [CH2]C=C", "bond_dissociation_enthalpy_kj_per_mol": 311.7}
{"substituent": "dimethylamino", "molecule": "C#CCCCCCN(C)C", "product": "C#CCCC[CH2] + [CH2]N(C)C", "bond_dissociation_enthalpy_kj_per_mol": 338.0}
{"substituent": "amino", "molecule": "C#CCCCCCN", "product": "C#CCCC[CH2] + [CH2]N", "bond_dissociation_enthalpy_kj_per_mol": 342.0}
{"substituent": "formyl", "molecule": "C#CCCCCCC=O", "product": "C#CCCC[CH2] + [CH2]C=O", "bond_dissociation_enthalpy_kj_per_mol": 346.0}
{"substituent": "hydroxy", "molecule": "C#CCCCCCO", "product": "C#CCCC[CH2] + [CH2]O", "bond_dissociation_enthalpy_kj_per_mol": 361.0}
{"substituent": "ethyl", "molecule": "C#CCCCCCCC", "product": "C#CCCC[CH2] + [CH2]CC", "bond_dissociation_enthalpy_kj_per_mol": 369.0}
{"substituent": "isopropyl", "molecule": "C#CCCCCCC(C)C", "product": "C#CCCC[CH2] + [CH2]C(C)C", "bond_dissociation_enthalpy_kj_per_mol": 370.9}
{"substituent": "tert-butyl", "molecule": "C#CCCCCCC(C)(C)C", "product": "C#CCCC[CH2] + [CH2]C(C)(C)C", "bond_dissociation_enthalpy_kj_per_mol": 371.1}
{"substituent": "H", "molecule": "C#CCCCCC", "product": "C#CCCC[CH2] + [CH3]", "bond_dissociation_enthalpy_kj_per_mol": 374.0}
{"substituent": "acetoxy", "molecule": "C#CCCCCCOC(C)=O", "product": "C#CCCC[CH2] + [CH2]OC(C)=O", "bond_dissociation_enthalpy_kj_per_mol": 374.4}
{"substituent": "bromo", "molecule": "C#CCCCCCBr", "product": "C#CCCC[CH2] + [CH2]Br", "bond_dissociation_enthalpy_kj_per_mol": 375.2}
{"substituent": "nitro", "molecule": "C#CCCCCC[N+](=O)[O-]", "product": "C#CCCC[CH2] + [CH2][N+](=O)[O-]", "bond_dissociation_enthalpy_kj_per_mol": 380.0}